Distorted molecules: calculated positions (bohr), relaxed positions (bohr), forces (hartree/bohr, ±0.00018) and work on the way back, half of force times distance (hartree); atoms in the order of the SMILES, hydrogens last

**C#C/C(Cc1ccc(OC)cc1)=N\C**

atom	x (bohr)	y (bohr)	z (bohr)	x0 (bohr)	y0 (bohr)	z0 (bohr)	Fx (hartree/bohr)	Fy (hartree/bohr)	Fz (hartree/bohr)	work (hartree)
C1	0.905	2.867	-5.722	1.147	3.018	-5.586	0.1683	0.0839	-0.0827	0.0211
C2	-0.758	2.236	-4.498	-0.764	2.169	-4.676	-0.1141	-0.0674	0.0807	-0.0046
C3	-2.821	0.866	-3.465	-2.989	1.037	-3.564	-0.0871	0.0763	-0.0172	0.0147
C4	-2.570	-1.672	-2.436	-2.632	-1.578	-2.488	0.0120	0.0004	-0.0027	-0.0003
C5	-0.936	-1.539	-0.188	-0.923	-1.539	-0.210	0.1022	-0.0625	-0.0534	0.0013
C6	1.731	-2.720	-0.341	1.463	-2.622	-0.259	-0.1368	0.1130	0.1126	0.0285
C7	3.039	-2.435	1.845	3.055	-2.555	1.843	0.0091	-0.0195	-0.0168	0.0013
C8	2.092	-1.322	3.973	2.237	-1.369	4.040	-0.0210	0.0252	0.0712	0.0003
O9	3.445	-1.359	6.313	3.619	-1.185	6.199	-0.0042	0.0036	-0.0311	0.0017
C10	5.953	-2.374	6.319	6.019	-2.355	6.196	-0.0050	0.0054	-0.0513	0.0030
C11	-0.427	-0.190	4.170	-0.158	-0.260	4.118	0.1295	-0.0746	-0.0730	0.0219
C12	-1.613	-0.465	1.923	-1.709	-0.348	2.017	-0.1411	0.0820	0.0661	0.0147
N13	-5.155	1.958	-3.481	-5.146	2.103	-3.408	0.0507	-0.0166	0.0319	0.0002
C14	-5.497	4.655	-4.095	-5.475	4.637	-4.394	0.0294	-0.0392	-0.1244	0.0193
H15	2.698	3.921	-6.177	2.822	3.786	-6.384	-0.0345	-0.0232	-0.0014	-0.0004
H16	-4.412	-2.202	-1.857	-4.501	-2.284	-1.997	-0.0183	-0.0142	-0.0031	0.0016
H17	-1.640	-2.875	-3.795	-1.821	-2.801	-3.935	-0.0062	-0.0098	-0.0063	0.0006
H18	1.951	-3.574	-1.905	2.115	-3.543	-1.965	0.0387	-0.0661	-0.1075	0.0054
H19	4.702	-3.479	1.857	4.896	-3.424	1.734	0.0351	-0.0090	0.0110	0.0025
H20	5.922	-4.362	5.801	5.861	-4.381	5.841	-0.0013	-0.0071	0.0144	0.0004
H21	6.760	-1.900	8.076	6.802	-2.047	8.067	0.0060	-0.0028	0.0208	0.0002
H22	7.218	-1.606	4.785	7.264	-1.511	4.784	-0.0151	0.0056	0.0138	-0.0001
H23	-0.856	0.498	5.847	-0.757	0.652	5.843	-0.0336	0.0353	0.0685	0.0009
H24	-3.796	0.528	2.187	-3.559	0.523	2.087	0.0569	-0.0312	-0.0228	0.0080
H25	-6.127	5.961	-2.808	-6.136	5.842	-2.863	-0.0109	0.0173	0.0459	-0.0022
H26	-3.695	5.472	-5.219	-3.769	5.451	-5.220	-0.0393	-0.0133	0.0282	0.0016
H27	-7.110	4.537	-5.640	-6.964	4.586	-5.813	0.0305	0.0083	0.0287	-0.0001

Sum of the work: 0.1414 hartree. Energy above the relaxed shape: 0.1506 hartree

**N[C@@](O)(Br)C[SiH3]**

atom	x (bohr)	y (bohr)	z (bohr)	x0 (bohr)	y0 (bohr)	z0 (bohr)	Fx (hartree/bohr)	Fy (hartree/bohr)	Fz (hartree/bohr)	work (hartree)
N1	2.470	-1.666	-0.145	2.592	-1.686	-0.504	0.1965	-0.3857	-0.2884	0.0676
C2	1.906	0.241	0.535	1.640	0.565	0.487	-0.2107	0.4057	0.1581	0.0900
O3	1.710	0.034	3.143	1.625	0.321	3.074	0.0056	0.1087	0.0510	0.0136
Br4	4.051	3.845	-0.156	4.074	3.612	-0.262	0.0098	-0.0073	0.0023	0.0008
C5	-0.683	1.165	-0.568	-0.869	1.311	-0.662	-0.0195	0.0802	-0.0470	0.0099
Si6	-3.318	-1.381	-0.569	-3.305	-1.287	-0.398	0.0208	-0.0130	0.0232	0.0015
H7	3.137	-1.572	-2.373	2.752	-1.639	-2.401	-0.0408	-0.0099	0.0792	0.0071
H8	4.074	-2.240	0.568	4.253	-2.165	0.302	0.0252	-0.0270	0.0252	-0.0021
H9	1.652	2.040	3.886	1.322	1.956	3.800	0.0027	-0.0877	-0.0334	0.0047
H10	-0.619	1.973	-2.805	-0.603	1.794	-2.648	0.0100	-0.0271	0.0564	0.0069
H11	-1.223	3.269	0.356	-1.546	3.021	0.267	0.0095	-0.0638	-0.0170	0.0071
H12	-3.131	-2.407	2.166	-3.345	-2.357	2.170	-0.0070	0.0033	-0.0216	0.0008
H13	-5.809	0.019	-0.827	-5.794	-0.156	-0.962	0.0116	-0.0123	-0.0066	0.0016
H14	-2.623	-3.786	-2.391	-2.797	-3.293	-2.261	-0.0137	0.0359	0.0187	0.0113

Sum of the work: 0.2208 hartree. Energy above the relaxed shape: 0.2020 hartree

**C=C(CC#N)CO/C=C\F**

atom	x (bohr)	y (bohr)	z (bohr)	x0 (bohr)	y0 (bohr)	z0 (bohr)	Fx (hartree/bohr)	Fy (hartree/bohr)	Fz (hartree/bohr)	work (hartree)
C1	-1.591	-3.412	-1.094	-1.591	-3.412	-1.094	-0.0004	0.0000	0.0005	0.0000
C2	-1.248	-0.922	-1.199	-1.248	-0.922	-1.199	0.0039	-0.0020	-0.0042	0.0000
C3	0.583	0.370	-2.960	0.583	0.370	-2.960	0.0238	-0.0316	-0.0280	0.0000
C4	2.083	-1.559	-4.735	1.958	-1.386	-4.583	-0.2721	0.3649	0.3251	0.0733
N5	3.015	-2.818	-5.850	3.015	-2.818	-5.850	0.2407	-0.3250	-0.2880	0.0000
C6	-2.682	0.858	0.481	-2.682	0.858	0.481	0.0000	0.0009	-0.0004	0.0000
O7	-1.028	2.545	1.782	-1.028	2.545	1.782	-0.0003	-0.0001	-0.0001	0.0000
C8	0.448	1.368	3.523	0.448	1.368	3.523	0.0011	0.0000	0.0007	0.0000
C9	2.794	2.115	4.015	2.794	2.115	4.015	-0.0008	-0.0005	0.0000	0.0000
F10	3.883	4.006	2.732	3.883	4.006	2.732	0.0000	0.0002	-0.0001	0.0000
H11	-2.911	-4.217	0.242	-2.911	-4.217	0.242	0.0000	-0.0003	-0.0001	0.0000
H12	-0.586	-4.689	-2.331	-0.586	-4.689	-2.331	-0.0002	0.0000	0.0001	0.0000
H13	1.941	1.469	-1.863	1.941	1.469	-1.863	0.0020	-0.0033	-0.0027	0.0000
H14	-0.423	1.720	-4.154	-0.423	1.720	-4.154	0.0021	-0.0031	-0.0024	0.0000
H15	-3.914	2.085	-0.622	-3.914	2.085	-0.622	0.0003	-0.0003	0.0001	0.0000
H16	-3.831	-0.200	1.830	-3.831	-0.200	1.830	0.0000	-0.0003	-0.0001	0.0000
H17	-0.362	-0.187	4.580	-0.362	-0.187	4.580	0.0001	0.0003	-0.0003	0.0000
H18	3.960	1.300	5.471	3.960	1.300	5.471	-0.0001	0.0001	-0.0001	0.0000

Sum of the work: 0.0733 hartree. Energy above the relaxed shape: 0.0649 hartree

**c1ccc(C[C@@H]2C[C@@H]2[C@@H]2CO2)cc1**

atom	x (bohr)	y (bohr)	z (bohr)	x0 (bohr)	y0 (bohr)	z0 (bohr)	Fx (hartree/bohr)	Fy (hartree/bohr)	Fz (hartree/bohr)	work (hartree)
C1	-3.217	-0.416	6.040	-3.337	-0.491	6.093	0.0206	-0.0752	0.0180	0.0021
C2	-4.189	1.574	4.729	-4.279	1.559	4.741	-0.0032	-0.0148	0.0742	0.0007
C3	-3.751	1.790	2.347	-3.860	1.734	2.156	-0.0084	0.0374	-0.0763	0.0067
C4	-2.405	-0.135	1.179	-2.494	-0.125	0.877	-0.0688	0.1999	-0.2175	0.0369
C5	-1.945	0.094	-1.932	-1.990	0.107	-1.916	0.0413	-0.0273	0.0387	-0.0008
C6	0.049	2.026	-2.639	-0.070	2.138	-2.518	-0.1373	0.0598	0.0997	0.0176
C7	1.708	1.733	-4.553	1.652	1.840	-4.762	-0.0001	0.0088	-0.2809	0.0298
C8	2.634	1.626	-2.226	2.715	1.706	-2.132	0.1395	0.0179	0.1486	0.0133
C9	3.637	-0.691	-0.976	3.711	-0.719	-1.107	0.0272	-0.0595	-0.1139	0.0093
C10	5.633	-2.276	-2.471	5.567	-2.221	-2.498	-0.0765	-0.0579	0.1701	-0.0014
O11	2.880	-3.230	-2.205	2.978	-2.996	-2.368	0.0452	0.0490	0.0075	0.0073
C12	-1.587	-2.018	2.128	-1.566	-2.174	2.249	0.0986	-0.2325	0.1597	0.0288
C13	-1.926	-2.377	4.792	-1.982	-2.357	4.839	-0.0268	0.0632	0.0060	0.0015
H14	-3.644	-0.874	8.010	-3.667	-0.635	8.105	0.0003	0.0153	-0.0039	0.0016
H15	-5.258	2.729	5.839	-5.348	3.012	5.702	-0.0298	0.0423	0.0177	0.0061
H16	-4.614	3.455	1.423	-4.610	3.326	1.113	0.0123	-0.0158	-0.0070	0.0021
H17	-1.288	-1.778	-2.731	-1.330	-1.700	-2.648	-0.0120	0.0169	0.0154	0.0016
H18	-3.543	0.672	-2.902	-3.747	0.558	-2.900	-0.0403	0.0064	-0.0130	0.0037
H19	-0.719	3.941	-2.169	-0.702	4.043	-2.119	0.0124	-0.0144	-0.0062	-0.0008
H20	1.182	-0.071	-5.709	1.513	0.067	-5.768	0.0254	0.0306	0.0191	0.0058
H21	2.121	3.589	-6.127	2.090	3.474	-5.902	-0.0088	-0.0591	0.0517	0.0094
H22	3.920	3.331	-1.534	3.778	3.332	-1.491	-0.0316	-0.0338	-0.0144	0.0019
H23	3.593	-0.843	0.906	3.694	-0.888	0.936	-0.0004	-0.0027	0.0694	0.0011
H24	6.031	-1.689	-4.115	6.165	-1.567	-4.342	0.0295	0.0415	-0.1250	0.0187
H25	6.991	-3.628	-1.468	6.873	-3.426	-1.487	-0.0216	0.0271	-0.0151	0.0042
H26	-0.514	-3.579	1.370	-0.508	-3.630	1.273	-0.0015	0.0058	-0.0209	0.0009
H27	-1.332	-3.768	6.072	-1.254	-3.964	5.874	0.0145	-0.0291	-0.0018	0.0036

Sum of the work: 0.2117 hartree. Energy above the relaxed shape: 0.2033 hartree